## Computed proton affinities of CN1CCC(Cc2ccccc2)C1 (gas phase, 298.15 K, ±0.6 kcal/mol)

| ion formed | atom | proton affinity (kcal/mol) |
| --- | --- | --- |
| C[NH+]1CCC(Cc2ccccc2)C1 | N | 238.1 |